**Calculated conformers (isolated molecules, atoms numbered as in the SMILES, hydrogens last, from a machine-learned potential, ±0.1 kcal/mol)**

CC(C)/C=C\[C@@H](C=O)CN

conformer	shape	ΔE (kcal/mol)
1	C1-C2-C4-C5 118°; C4-C5-C6-C7 86°; C5-C6-C7-O8 129°; C5-C6-C9-N10 -59°; C6-C9-N10-H24 -76°	0.00
2	C1-C2-C4-C5 120°; C4-C5-C6-C7 -55°; C5-C6-C7-O8 128°; C5-C6-C9-N10 169°; C6-C9-N10-H24 -168°	0.40
3	C1-C2-C4-C5 -121°; C4-C5-C6-C7 110°; C5-C6-C7-O8 114°; C5-C6-C9-N10 177°; C6-C9-N10-H24 -59°	0.60
4	C1-C2-C4-C5 113°; C4-C5-C6-C7 -37°; C5-C6-C7-O8 139°; C5-C6-C9-N10 -64°; C6-C9-N10-H24 54°	0.97
5	C1-C2-C4-C5 126°; C4-C5-C6-C7 139°; C5-C6-C7-O8 11°; C5-C6-C9-N10 65°; C6-C9-N10-H24 64°	1.37

O=[N+]([O-])c1ccc([C@@H]2CC=CCC2)cc1

conformer	shape	ΔE (kcal/mol)
1	O1-N2-C4-C5 179°; C6-C7-C8-C9 62°	0.00
2	O1-N2-C4-C5 1°; C6-C7-C8-C9 27°	0.57

[N-]=[N+]=Cc1ccc(S)cc1

conformer	shape	ΔE (kcal/mol)
1	N2-C3-C4-C5 1°; C6-C7-S8-H14 3°	0.00
2	N2-C3-C4-C5 179°; C6-C7-S8-H14 4°	0.03

16
[N-]=[N+]=Cc1ccc(S)cc1 conformer 1, 0.00 kcal/mol
N -3.896 1.232 0.065
N -3.138 0.465 0.434
C -2.233 -0.383 0.825
C -0.858 -0.241 0.380
C -0.441 0.799 -0.457
C 0.882 0.901 -0.861
C 1.825 -0.032 -0.435
S 3.523 0.036 -0.906
C 1.418 -1.072 0.401
C 0.095 -1.174 0.800
H -2.575 -1.165 1.479
H -1.152 1.540 -0.801
H 1.177 1.714 -1.510
H 3.439 1.172 -1.604
H 2.138 -1.804 0.741
H -0.203 -1.988 1.448

16
[N-]=[N+]=Cc1ccc(S)cc1 conformer 2, 0.03 kcal/mol
N -3.925 -1.072 -0.854
N -3.158 -0.746 -0.078
C -2.244 -0.371 0.768
C -0.883 -0.138 0.319
C 0.078 0.281 1.245
C 1.390 0.512 0.860
C 1.778 0.327 -0.465
S 3.426 0.599 -1.032
C 0.826 -0.089 -1.397
C -0.485 -0.317 -1.011
H -2.566 -0.257 1.788
H -0.206 0.430 2.278
H 2.110 0.839 1.598
H 3.950 0.883 0.164
H 1.113 -0.238 -2.429
H -1.202 -0.643 -1.754

C=C(C)C/C(=N/O)C(C)C

conformer	shape	ΔE (kcal/mol)
1	C1-C2-C4-C5 121°; C2-C4-C5-N6 107°; C5-N6-O7-H18 -177°; C4-C5-C8-C9 -31°	0.00
2	C1-C2-C4-C5 -131°; C2-C4-C5-N6 -101°; C5-N6-O7-H18 -179°; C4-C5-C8-C9 -32°	1.10
3	C1-C2-C4-C5 -23°; C2-C4-C5-N6 98°; C5-N6-O7-H18 179°; C4-C5-C8-C9 31°	1.34
4	C1-C2-C4-C5 114°; C2-C4-C5-N6 -13°; C5-N6-O7-H18 178°; C4-C5-C8-C9 -89°	1.71

O=C(O)[C@@H]1CCN[C@@]2(Cl)O[C@@]12C(=O)O

conformer	shape	ΔE (kcal/mol)
1	O1-C2-O3-H15 8°; O1-C2-C4-C5 14°; O10-C11-C12-O13 -171°; C11-C12-O14-H22 -3°; hydrogen bond O14-H···O10 2.03 Å	0.00
2	O1-C2-O3-H15 -5°; O1-C2-C4-C5 -151°; O10-C11-C12-O13 -173°; C11-C12-O14-H22 -3°; hydrogen bond O14-H···O10 2.03 Å	1.20
3	O1-C2-O3-H15 6°; O1-C2-C4-C5 14°; O10-C11-C12-O13 -165°; C11-C12-O14-H22 -178°	1.47
4	O1-C2-O3-H15 -5°; O1-C2-C4-C5 -150°; O10-C11-C12-O13 -173°; C11-C12-O14-H22 -2°; hydrogen bond O14-H···O10 2.05 Å	1.97
5	O1-C2-O3-H15 -3°; O1-C2-C4-C5 -161°; O10-C11-C12-O13 -164°; C11-C12-O14-H22 -179°	2.47

C#C/C=C\N[C@@H](C=C)c1ccncc1

conformer	shape	ΔE (kcal/mol)
1	C3-C4-N5-C6 149°; C4-N5-C6-C7 169°; N5-C6-C7-C8 122°; N5-C6-C9-C10 157°	0.00
2	C3-C4-N5-C6 -155°; C4-N5-C6-C7 177°; N5-C6-C7-C8 -121°; N5-C6-C9-C10 -35°	0.40
3	C3-C4-N5-C6 153°; C4-N5-C6-C7 59°; N5-C6-C7-C8 -123°; N5-C6-C9-C10 -40°	0.49
4	C3-C4-N5-C6 -155°; C4-N5-C6-C7 -48°; N5-C6-C7-C8 126°; N5-C6-C9-C10 -25°	0.84
5	C3-C4-N5-C6 157°; C4-N5-C6-C7 75°; N5-C6-C7-C8 10°; N5-C6-C9-C10 115°	1.17